**Conformers of C=C/C=C(\C#N)C(=O)C=C, computed (isolated molecules, atoms numbered as in the SMILES, hydrogens last, ±0.4 kJ/mol)**

conformer  shape                                                  energy above the lowest (kJ/mol)
1          C1-C2-C3-C4 -180°; C3-C4-C7-O8 0°; C4-C7-C9-C10 180°   0.00
2          C1-C2-C3-C4 180°; C3-C4-C7-O8 -18°; C4-C7-C9-C10 -22°  7.57
3          C1-C2-C3-C4 180°; C3-C4-C7-O8 166°; C4-C7-C9-C10 168°  11.22
4          C1-C2-C3-C4 13°; C3-C4-C7-O8 1°; C4-C7-C9-C10 -179°    15.33